Calculated bond lengths and angles of C1CNC[C@@H]2OCC[C@@H]2C1 (isolated molecules, atoms numbered as in the SMILES, hydrogens last):

{"bond": "C1-C2", "length_angstrom": 1.520}
{"bond": "C2-N3", "length_angstrom": 1.458}
{"bond": "N3-C4", "length_angstrom": 1.458}
{"bond": "C4-C5", "length_angstrom": 1.519}
{"bond": "C5-O6", "length_angstrom": 1.434}
{"bond": "O6-C7", "length_angstrom": 1.425}
{"bond": "C7-C8", "length_angstrom": 1.519}
{"bond": "C8-C9", "length_angstrom": 1.531}
{"bond": "C9-C10", "length_angstrom": 1.529}
{"bond": "C10-C1", "length_angstrom": 1.528}
{"bond": "C9-C5", "length_angstrom": 1.534}

{"angle": "C2-C1-C10", "value_degrees": 115.2}
{"angle": "C1-C2-N3", "value_degrees": 112.9}
{"angle": "C2-N3-C4", "value_degrees": 112.9}
{"angle": "N3-C4-C5", "value_degrees": 112.0}
{"angle": "C4-C5-O6", "value_degrees": 107.7}
{"angle": "C4-C5-C9", "value_degrees": 116.6}
{"angle": "O6-C5-C9", "value_degrees": 106.7}
{"angle": "C5-O6-C7", "value_degrees": 110.0}
{"angle": "O6-C7-C8", "value_degrees": 105.4}
{"angle": "C7-C8-C9", "value_degrees": 102.3}
{"angle": "C8-C9-C10", "value_degrees": 112.7}
{"angle": "C8-C9-C5", "value_degrees": 100.5}
{"angle": "C10-C9-C5", "value_degrees": 115.1}
{"angle": "C9-C10-C1", "value_degrees": 113.4}